Computed enthalpies of homolysis (gas phase, 298.15 K, from a machine-learned potential, ±0.5 kcal/mol)

NCC(O)C=Cc1ccncc1:

{"bond": "C-C", "radicals_formed": "[CH]=CC(O)CN + [c]1ccncc1", "enthalpy_of_homolysis_kcal_per_mol": 117.0}
{"bond": "C-H", "radicals_formed": "NCC(O)C=Cc1[c]cncc1 + [H]", "enthalpy_of_homolysis_kcal_per_mol": 112.4}
{"bond": "C-H", "radicals_formed": "NCC(O)[C]=Cc1ccncc1 + [H]", "enthalpy_of_homolysis_kcal_per_mol": 108.8}
{"bond": "C-H", "radicals_formed": "NCC(O)C=Cc1c[c]ncc1 + [H]", "enthalpy_of_homolysis_kcal_per_mol": 107.4}
{"bond": "O-H", "radicals_formed": "NCC([O])C=Cc1ccncc1 + [H]", "enthalpy_of_homolysis_kcal_per_mol": 107.4}
{"bond": "C-H", "radicals_formed": "NCC(O)C=[C]c1ccncc1 + [H]", "enthalpy_of_homolysis_kcal_per_mol": 105.0}
{"bond": "N-H", "radicals_formed": "[NH]CC(O)C=Cc1ccncc1 + [H]", "enthalpy_of_homolysis_kcal_per_mol": 100.6}
{"bond": "C-C", "radicals_formed": "NC[CH]O + [CH]=Cc1ccncc1", "enthalpy_of_homolysis_kcal_per_mol": 97.2}
{"bond": "C-H", "radicals_formed": "N[CH]C(O)C=Cc1ccncc1 + [H]", "enthalpy_of_homolysis_kcal_per_mol": 93.3}
{"bond": "C-N", "radicals_formed": "[NH2] + [CH2]C(O)C=Cc1ccncc1", "enthalpy_of_homolysis_kcal_per_mol": 89.2}
{"bond": "C-O", "radicals_formed": "NC[CH]C=Cc1ccncc1 + [OH]", "enthalpy_of_homolysis_kcal_per_mol": 80.5}
{"bond": "C-H", "radicals_formed": "NC[C](O)C=Cc1ccncc1 + [H]", "enthalpy_of_homolysis_kcal_per_mol": 73.7}
{"bond": "C-C", "radicals_formed": "[CH2]N + O[CH]C=Cc1ccncc1", "enthalpy_of_homolysis_kcal_per_mol": 62.9}

CC(=O)OCOP(=O)(O)OP(=O)(O)O:

{"bond": "O-P", "radicals_formed": "CC(=O)OCO[P](=O)OP(=O)(O)O + [OH]", "enthalpy_of_homolysis_kcal_per_mol": 128.0}
{"bond": "O-P", "radicals_formed": "CC(=O)OCOP(=O)(O)O[P](=O)O + [OH]", "enthalpy_of_homolysis_kcal_per_mol": 126.9}
{"bond": "O-P", "radicals_formed": "CC(=O)OCO[P](=O)O + [O]P(=O)(O)O", "enthalpy_of_homolysis_kcal_per_mol": 124.5}
{"bond": "O-P", "radicals_formed": "CC(=O)OCOP([O])(=O)O + O=[P](O)O", "enthalpy_of_homolysis_kcal_per_mol": 123.5}
{"bond": "O-H", "radicals_formed": "CC(=O)OCOP([O])(=O)OP(=O)(O)O + [H]", "enthalpy_of_homolysis_kcal_per_mol": 122.0}
{"bond": "O-H", "radicals_formed": "CC(=O)OCOP(=O)(O)OP([O])(=O)O + [H]", "enthalpy_of_homolysis_kcal_per_mol": 119.9}
{"bond": "O-P", "radicals_formed": "CC(=O)OC[O] + O=[P](O)OP(=O)(O)O", "enthalpy_of_homolysis_kcal_per_mol": 115.7}
{"bond": "C-H", "radicals_formed": "CC(=O)O[CH]OP(=O)(O)OP(=O)(O)O + [H]", "enthalpy_of_homolysis_kcal_per_mol": 101.2}
{"bond": "C-O", "radicals_formed": "[CH2]OC(C)=O + [O]P(=O)(O)OP(=O)(O)O", "enthalpy_of_homolysis_kcal_per_mol": 100.5}
{"bond": "C-C", "radicals_formed": "[CH3] + O=[C]OCOP(=O)(O)OP(=O)(O)O", "enthalpy_of_homolysis_kcal_per_mol": 99.4}
{"bond": "C-H", "radicals_formed": "[CH2]C(=O)OCOP(=O)(O)OP(=O)(O)O + [H]", "enthalpy_of_homolysis_kcal_per_mol": 98.7}
{"bond": "C-O", "radicals_formed": "C[C]=O + [O]COP(=O)(O)OP(=O)(O)O", "enthalpy_of_homolysis_kcal_per_mol": 97.9}
{"bond": "C-O", "radicals_formed": "CC([O])=O + [CH2]OP(=O)(O)OP(=O)(O)O", "enthalpy_of_homolysis_kcal_per_mol": 96.1}

C#Cc1cnccc1C(=O)OC:

{"bond": "C-C", "radicals_formed": "[C]#C + COC(=O)c1[c]cncc1", "enthalpy_of_homolysis_kcal_per_mol": 137.4}
{"bond": "C-H", "radicals_formed": "[C]#Cc1cnccc1C(=O)OC + [H]", "enthalpy_of_homolysis_kcal_per_mol": 131.8}
{"bond": "C-H", "radicals_formed": "C#Cc1cnc[c]c1C(=O)OC + [H]", "enthalpy_of_homolysis_kcal_per_mol": 114.3}
{"bond": "C-H", "radicals_formed": "C#Cc1[c]nccc1C(=O)OC + [H]", "enthalpy_of_homolysis_kcal_per_mol": 108.6}
{"bond": "C-H", "radicals_formed": "C#Cc1cn[c]cc1C(=O)OC + [H]", "enthalpy_of_homolysis_kcal_per_mol": 108.5}
{"bond": "C-C", "radicals_formed": "C#Cc1[c]ccnc1 + CO[C]=O", "enthalpy_of_homolysis_kcal_per_mol": 103.7}
{"bond": "C-H", "radicals_formed": "C#Cc1cnccc1C(=O)O[CH2] + [H]", "enthalpy_of_homolysis_kcal_per_mol": 99.6}
{"bond": "C-O", "radicals_formed": "C#Cc1cnccc1[C]=O + C[O]", "enthalpy_of_homolysis_kcal_per_mol": 99.5}
{"bond": "C-O", "radicals_formed": "C#Cc1cnccc1C([O])=O + [CH3]", "enthalpy_of_homolysis_kcal_per_mol": 87.1}

O=COCC1CCC1:

{"bond": "C-H", "radicals_formed": "O=COCC1[CH]CC1 + [H]", "enthalpy_of_homolysis_kcal_per_mol": 100.5}
{"bond": "C-H", "radicals_formed": "O=COCC1C[CH]C1 + [H]", "enthalpy_of_homolysis_kcal_per_mol": 99.9}
{"bond": "C-O", "radicals_formed": "[CH]=O + [O]CC1CCC1", "enthalpy_of_homolysis_kcal_per_mol": 99.6}
{"bond": "C-H", "radicals_formed": "O=COC[C]1CCC1 + [H]", "enthalpy_of_homolysis_kcal_per_mol": 99.1}
{"bond": "C-H", "radicals_formed": "O=[C]OCC1CCC1 + [H]", "enthalpy_of_homolysis_kcal_per_mol": 98.8}
{"bond": "C-H", "radicals_formed": "O=CO[CH]C1CCC1 + [H]", "enthalpy_of_homolysis_kcal_per_mol": 96.9}
{"bond": "C-O", "radicals_formed": "[O]C=O + [CH2]C1CCC1", "enthalpy_of_homolysis_kcal_per_mol": 91.2}
{"bond": "C-C", "radicals_formed": "[CH2]OC=O + [CH]1CCC1", "enthalpy_of_homolysis_kcal_per_mol": 90.7}

C#Cc1cccc(C(=O)O)n1:

{"bond": "C-C", "radicals_formed": "[C]#C + O=C(O)c1ccc[c]n1", "enthalpy_of_homolysis_kcal_per_mol": 134.6}
{"bond": "C-H", "radicals_formed": "[C]#Cc1cccc(C(=O)O)n1 + [H]", "enthalpy_of_homolysis_kcal_per_mol": 134.1}
{"bond": "C-H", "radicals_formed": "C#Cc1cc[c]c(C(=O)O)n1 + [H]", "enthalpy_of_homolysis_kcal_per_mol": 116.3}
{"bond": "C-H", "radicals_formed": "C#Cc1[c]ccc(C(=O)O)n1 + [H]", "enthalpy_of_homolysis_kcal_per_mol": 114.9}
{"bond": "O-H", "radicals_formed": "C#Cc1cccc(C([O])=O)n1 + [H]", "enthalpy_of_homolysis_kcal_per_mol": 113.2}
{"bond": "C-O", "radicals_formed": "C#Cc1cccc([C]=O)n1 + [OH]", "enthalpy_of_homolysis_kcal_per_mol": 113.2}
{"bond": "C-H", "radicals_formed": "C#Cc1c[c]cc(C(=O)O)n1 + [H]", "enthalpy_of_homolysis_kcal_per_mol": 113.0}
{"bond": "C-C", "radicals_formed": "C#Cc1ccc[c]n1 + O=[C]O", "enthalpy_of_homolysis_kcal_per_mol": 102.4}

NCc1csnn1:

{"bond": "C-H", "radicals_formed": "NCc1[c]snn1 + [H]", "enthalpy_of_homolysis_kcal_per_mol": 119.0}
{"bond": "C-C", "radicals_formed": "[CH2]N + [c]1csnn1", "enthalpy_of_homolysis_kcal_per_mol": 101.3}
{"bond": "N-H", "radicals_formed": "[NH]Cc1csnn1 + [H]", "enthalpy_of_homolysis_kcal_per_mol": 99.8}
{"bond": "C-H", "radicals_formed": "N[CH]c1csnn1 + [H]", "enthalpy_of_homolysis_kcal_per_mol": 81.0}
{"bond": "C-N", "radicals_formed": "[NH2] + [CH2]c1csnn1", "enthalpy_of_homolysis_kcal_per_mol": 75.6}

C=CC=NC(=O)CC=O:

{"bond": "C-H", "radicals_formed": "[CH]=CC=NC(=O)CC=O + [H]", "enthalpy_of_homolysis_kcal_per_mol": 112.2}
{"bond": "C-H", "radicals_formed": "C=[C]C=NC(=O)CC=O + [H]", "enthalpy_of_homolysis_kcal_per_mol": 112.2}
{"bond": "C-C", "radicals_formed": "[CH]=C + [CH]=NC(=O)CC=O", "enthalpy_of_homolysis_kcal_per_mol": 107.3}
{"bond": "C-H", "radicals_formed": "C=C[C]=NC(=O)CC=O + [H]", "enthalpy_of_homolysis_kcal_per_mol": 100.4}
{"bond": "C-H", "radicals_formed": "C=CC=NC(=O)[CH]C=O + [H]", "enthalpy_of_homolysis_kcal_per_mol": 90.5}
{"bond": "C-H", "radicals_formed": "C=CC=NC(=O)C[C]=O + [H]", "enthalpy_of_homolysis_kcal_per_mol": 89.6}
{"bond": "C-N", "radicals_formed": "C=CC=[N] + O=[C]CC=O", "enthalpy_of_homolysis_kcal_per_mol": 79.1}
{"bond": "C-C", "radicals_formed": "[CH2]C(=O)N=CC=C + [CH]=O", "enthalpy_of_homolysis_kcal_per_mol": 76.9}
{"bond": "C-C", "radicals_formed": "C=CC=N[C]=O + [CH2]C=O", "enthalpy_of_homolysis_kcal_per_mol": 55.5}

Nc1cnc(Cl)nc1:

{"bond": "C-H", "radicals_formed": "Nc1[c]nc(Cl)nc1 + [H]", "enthalpy_of_homolysis_kcal_per_mol": 106.7}
{"bond": "C-N", "radicals_formed": "[NH2] + Clc1nc[c]cn1", "enthalpy_of_homolysis_kcal_per_mol": 105.9}
{"bond": "C-Cl", "radicals_formed": "Nc1cn[c]nc1 + [Cl]", "enthalpy_of_homolysis_kcal_per_mol": 94.1}
{"bond": "N-H", "radicals_formed": "[NH]c1cnc(Cl)nc1 + [H]", "enthalpy_of_homolysis_kcal_per_mol": 92.2}